**Electron affinities of radicals (computed, gas phase, 298.15 K, machine-learned potential, ±2 kJ/mol)**

radical	anion	electron affinity (kJ/mol)
COCC=C=C[O]	COCC=C=C[O-]	204.4
[CH2]S(=O)(=O)c1nc(CC)co1	[CH2-]S(=O)(=O)c1nc(CC)co1	258.6